Molecules relaxed and distorted: calculated positions (Å); atoms in the order of the SMILES, hydrogens last

**Cc1ccc(C[C@](N)(C#N)OC(F)(F)F)cc1**

Relaxed:
atom x y z
C1 -3.964 -0.322 1.826
C2 -2.749 -0.405 0.946
C3 -1.663 -1.206 1.301
C4 -0.524 -1.264 0.510
C5 -0.440 -0.519 -0.668
C6 0.796 -0.553 -1.524
C7 1.877 0.427 -1.040
N8 1.359 1.739 -0.941
C9 2.996 0.421 -2.007
N10 3.840 0.398 -2.795
O11 2.320 -0.156 0.233
C12 3.486 0.221 0.784
F13 3.725 1.534 0.661
F14 3.443 -0.072 2.072
F15 4.529 -0.411 0.253
C16 -1.527 0.275 -1.031
C17 -2.666 0.330 -0.234
H18 -4.845 -0.041 1.252
H19 -4.161 -1.275 2.313
H20 -3.824 0.425 2.608
H21 -1.712 -1.796 2.207
H22 0.307 -1.889 0.805
H23 0.555 -0.272 -2.547
H24 1.238 -1.548 -1.535
H25 0.545 1.757 -0.341
H26 2.044 2.408 -0.626
H27 -1.484 0.848 -1.948
H28 -3.500 0.947 -0.538

3.753 eV higher:
atom x y z
C1 -3.901 -0.334 1.889
C2 -2.728 -0.416 0.978
C3 -1.639 -1.216 1.327
C4 -0.491 -1.258 0.569
C5 -0.535 -0.555 -0.761
C6 0.694 -0.602 -1.533
C7 1.882 0.369 -1.008
N8 1.433 1.780 -0.806
C9 2.977 0.442 -2.089
N10 3.977 0.295 -2.796
O11 2.297 -0.186 0.279
C12 3.583 0.202 0.885
F13 3.643 1.594 0.782
F14 3.523 0.063 2.083
F15 4.441 -0.530 0.302
C16 -1.576 0.239 -0.996
C17 -2.637 0.259 -0.157
H18 -4.754 -0.027 1.287
H19 -4.233 -1.259 2.333
H20 -3.971 0.536 2.555
H21 -1.666 -1.735 2.186
H22 0.334 -1.722 0.952
H23 0.431 -0.075 -2.578
H24 1.201 -1.595 -1.553
H25 0.458 1.676 -0.368
H26 2.028 2.476 -0.756
H27 -1.549 0.902 -1.917
H28 -3.461 0.997 -0.516

**OCC[C@H]1C[C@H]1/C=C/c1ccc(Cl)cc1**

1.349 eV higher:
atom x y z
O1 -0.832 1.290 2.011
C2 -1.055 2.620 1.749
C3 -0.487 3.127 0.413
C4 -1.413 2.599 -0.730
C5 -0.856 2.440 -2.062
C6 -1.305 1.260 -1.384
C7 -0.206 0.296 -0.929
C8 -0.513 -1.045 -0.828
C9 0.401 -2.021 -0.195
C10 0.417 -3.320 -0.681
C11 1.303 -4.304 -0.191
C12 2.266 -3.899 0.782
Cl13 3.317 -5.149 1.343
C14 2.286 -2.618 1.209
C15 1.361 -1.748 0.767
H16 -1.166 0.701 1.273
H17 -2.116 2.886 1.878
H18 -0.517 3.119 2.579
H19 0.486 2.780 0.326
H20 -0.543 4.226 0.502
H21 -2.377 2.974 -0.722
H22 -1.356 2.826 -2.955
H23 0.298 2.619 -2.133
H24 -2.171 0.792 -1.743
H25 0.669 0.635 -0.526
H26 -1.423 -1.419 -1.146
H27 -0.284 -3.596 -1.477
H28 1.282 -5.290 -0.525
H29 3.049 -2.396 2.009
H30 1.513 -0.667 1.128

Relaxed:
atom x y z
O1 -0.792 1.244 2.019
C2 -1.048 2.619 1.786
C3 -0.546 3.104 0.435
C4 -1.384 2.637 -0.729
C5 -0.782 2.498 -2.091
C6 -1.237 1.258 -1.359
C7 -0.258 0.287 -0.854
C8 -0.487 -1.032 -0.783
C9 0.452 -2.014 -0.229
C10 0.411 -3.339 -0.670
C11 1.298 -4.289 -0.183
C12 2.235 -3.911 0.769
Cl13 3.345 -5.087 1.387
C14 2.285 -2.606 1.244
C15 1.392 -1.667 0.748
H16 -1.169 0.734 1.297
H17 -2.118 2.835 1.882
H18 -0.533 3.148 2.585
H19 0.493 2.794 0.315
H20 -0.550 4.198 0.438
H21 -2.406 2.996 -0.703
H22 -1.350 2.812 -2.953
H23 0.286 2.647 -2.168
H24 -2.162 0.819 -1.711
H25 0.693 0.677 -0.509
H26 -1.419 -1.424 -1.175
H27 -0.320 -3.628 -1.412
H28 1.268 -5.310 -0.533
H29 3.004 -2.339 2.004
H30 1.403 -0.663 1.149